**Conformers, calculated (isolated molecules, atoms numbered as in the SMILES, hydrogens last, ±0.1 kcal/mol)**

C#CC(=N)CCF:

conformer	shape	energy above the lowest (kcal/mol)
1	C2-C3-C5-C6 -180°; C3-C5-C6-F7 180°	0.00
2	C2-C3-C5-C6 -55°; C3-C5-C6-F7 -62°	0.72
3	C2-C3-C5-C6 -68°; C3-C5-C6-F7 177°	0.96
4	C2-C3-C5-C6 -90°; C3-C5-C6-F7 65°	1.38
5	C2-C3-C5-C6 66°; C3-C5-C6-F7 -178°	2.78

COC(=O)[C@]1(C)[C@H](Cl)CCN(C#N)[C@H]2CNC[C@]21F:

conformer	shape	energy above the lowest (kcal/mol)
1	C1-O2-C3-O4 0°; O2-C3-C5-C6 9°	0.00
2	C1-O2-C3-O4 -1°; O2-C3-C5-C6 -163°	1.76
3	C1-O2-C3-O4 -3°; O2-C3-C5-C6 66°	2.71
4	C1-O2-C3-O4 3°; O2-C3-C5-C6 -133°	3.94

COC(=O)[C@]1(C)[C@H](Cl)CCN(C#N)[C@@H]2CNC[C@]21F:

conformer	shape	energy above the lowest (kcal/mol)
1	C1-O2-C3-O4 1°; O2-C3-C5-C6 152°	0.00
2	C1-O2-C3-O4 1°; O2-C3-C5-C6 151°	0.59
3	C1-O2-C3-O4 2°; O2-C3-C5-C6 -44°	1.15
4	C1-O2-C3-O4 -6°; O2-C3-C5-C6 61°	1.22
5	C1-O2-C3-O4 3°; O2-C3-C5-C6 -101°	2.71

COC(=O)[C@]1(C)[C@@H](Cl)CCN(C#N)[C@H]2CNC[C@]21F:

conformer	shape	energy above the lowest (kcal/mol)
1	C1-O2-C3-O4 3°; O2-C3-C5-C6 160°	0.00
2	C1-O2-C3-O4 3°; O2-C3-C5-C6 172°	1.17
3	C1-O2-C3-O4 -1°; O2-C3-C5-C6 -18°	1.64
4	C1-O2-C3-O4 -2°; O2-C3-C5-C6 -10°	1.91
5	C1-O2-C3-O4 2°; O2-C3-C5-C6 19°	2.28

OC[C@H]1O[C@H]1C1CC1:

conformer	shape	energy above the lowest (kcal/mol)
1	H9-O1-C2-C3 -58°; O1-C2-C3-O4 73°; O4-C5-C6-C7 -169°	0.00
2	H9-O1-C2-C3 -57°; O1-C2-C3-O4 72°; O4-C5-C6-C7 -62°	0.00
3	H9-O1-C2-C3 59°; O1-C2-C3-O4 -152°; O4-C5-C6-C7 -172°	0.81
4	H9-O1-C2-C3 68°; O1-C2-C3-O4 -164°; O4-C5-C6-C7 10°	1.12
5	H9-O1-C2-C3 -174°; O1-C2-C3-O4 -167°; O4-C5-C6-C7 -64°	1.52

C=C[C@H]1SC[C@H](C)[C@@H]2OOC[C@]12[N+](=O)[O-]:

conformer	shape	energy above the lowest (kcal/mol)
1	C1-C2-C3-S4 123°; C11-C12-N13-O14 -45°	0.00
2	C1-C2-C3-S4 5°; C11-C12-N13-O14 -57°	0.10
3	C1-C2-C3-S4 120°; C11-C12-N13-O14 -41°	0.32
4	C1-C2-C3-S4 -126°; C11-C12-N13-O14 -69°	1.14
5	C1-C2-C3-S4 -4°; C11-C12-N13-O14 -36°	1.66